A relaxed molecule, computed positions (pm). Atoms in the order of the SMILES, hydrogens last

CC[C@](N)(O)C#N

atom	x (pm)	y (pm)	z (pm)
C1	-175.3	-50.1	-41.2
C2	-37.7	-80.5	15.5
C3	54.9	40.9	17.0
N4	180.9	4.3	77.7
O5	0.3	148.6	89.5
C6	71.7	91.8	-122.0
N7	89.0	124.3	-231.6
H8	-222.7	30.5	14.4
H9	-239.0	-138.1	-34.9
H10	-169.1	-20.3	-145.8
H11	10.5	-160.1	-41.7
H12	-44.8	-114.3	119.1
H13	217.0	-81.5	38.2
H14	249.7	77.2	63.5
H15	14.5	126.6	182.2